Distorted molecules, calculated positions (Å) and forces (eV/Å, ±0.009). Atoms in the order of the SMILES, hydrogens last

CSC=C=CC(N)=O

Energy above the relaxed shape: 5.84 eV

atom	x (Å)	y (Å)	z (Å)	Fx (eV/Å)	Fy (eV/Å)	Fz (eV/Å)
C1	-0.48	1.06	1.99	5.84	4.05	6.78
S2	1.33	1.99	1.48	-3.03	-2.82	-0.61
C3	1.58	0.69	0.16	10.57	21.31	6.77
C4	1.14	-0.27	-0.17	-10.51	-21.46	-5.41
C5	0.46	-1.42	-0.37	0.35	0.34	-2.47
C6	-0.65	-1.55	-1.61	3.09	6.70	5.39
N7	-1.16	-0.27	-1.95	-2.16	-3.22	-3.80
O8	-1.06	-2.61	-1.61	-3.32	-5.80	-2.48
H9	-0.70	1.92	2.79	0.03	-2.35	-1.37
H10	-1.10	1.19	1.26	-3.41	-0.11	-4.62
H11	-0.12	0.15	2.46	-0.66	-0.06	-0.49
H12	2.45	1.14	-0.28	0.45	-0.30	-0.54
H13	0.66	-2.49	-0.04	0.08	1.93	-0.08
H14	-1.86	-0.39	-2.97	3.20	1.22	3.93
H15	-0.37	0.37	-1.83	-0.53	0.58	-1.02

CC#CC/C(=N\O)c1ccc(C(F)(F)F)cc1

Energy above the relaxed shape: 0.43 eV

atom	x (Å)	y (Å)	z (Å)	Fx (eV/Å)	Fy (eV/Å)	Fz (eV/Å)
C1	0.69	-3.81	-2.50	0.22	0.23	2.77
C2	1.26	-2.62	-1.76	-1.66	-3.96	-2.64
C3	1.77	-1.69	-1.26	0.97	2.36	1.40
C4	2.32	-0.54	-0.55	-0.09	1.22	-1.05
C5	1.58	-0.24	0.71	-1.21	0.43	0.77
N6	1.93	-0.65	1.88	0.31	0.09	-0.47
O7	3.12	-1.39	1.83	-0.35	0.22	-0.38
C8	0.31	0.57	0.67	0.96	-0.95	-0.63
C9	-0.20	1.14	1.81	0.33	-0.24	-0.75
C10	-1.35	1.86	1.74	-0.96	1.13	2.68
C11	-2.05	2.01	0.59	-0.12	-0.06	-1.42
C12	-3.27	2.83	0.56	-1.15	1.28	-0.42
F13	-4.14	2.57	1.56	0.53	0.03	-0.01
F14	-3.96	2.67	-0.58	0.07	-0.14	-0.02
F15	-2.98	4.16	0.62	-0.06	-0.70	0.26
C16	-1.55	1.46	-0.58	-0.71	-0.27	-0.68
C17	-0.39	0.72	-0.52	0.88	-0.49	-1.00
H18	0.60	-3.63	-3.53	-0.02	0.21	-1.04
H19	1.29	-4.73	-2.30	-0.39	0.86	-0.24
H20	-0.32	-3.98	-2.06	0.50	-0.05	-0.48
H21	3.35	-0.74	-0.35	0.70	0.02	0.32
H22	2.27	0.37	-1.20	0.06	-0.87	0.52
H23	3.26	-1.54	2.76	0.25	-0.26	0.61
H24	0.31	1.04	2.71	0.74	-0.13	1.36
H25	-1.74	2.34	2.66	0.31	-0.43	-0.70
H26	-2.10	1.53	-1.52	0.30	0.10	0.54
H27	0.00	0.24	-1.45	-0.40	0.39	0.72

O=C(/C=C/c1ccc(F)cc1)CF

Energy above the relaxed shape: 1.46 eV

atom	x (Å)	y (Å)	z (Å)	Fx (eV/Å)	Fy (eV/Å)	Fz (eV/Å)
O1	1.88	-2.17	2.14	0.00	0.00	0.00
C2	0.71	-1.84	2.22	0.01	-0.01	0.01
C3	0.04	-0.93	1.26	0.01	-0.02	0.02
C4	0.74	-0.42	0.24	-0.11	-0.02	0.07
C5	0.24	0.49	-0.79	0.10	-0.56	0.74
C6	1.12	0.92	-1.79	0.42	-3.33	4.38
C7	0.57	1.72	-2.64	7.40	4.05	-8.96
C8	-0.61	2.22	-2.78	-5.22	0.88	1.18
F9	-1.02	3.06	-3.74	0.68	-0.28	0.08
C10	-1.51	1.81	-1.81	-0.88	0.24	0.08
C11	-1.08	0.95	-0.82	-0.01	-0.06	0.07
C12	-0.10	-2.40	3.37	0.02	0.01	-0.01
F13	-1.41	-1.98	3.35	-0.02	0.00	0.00
H14	-1.00	-0.71	1.43	0.00	0.00	0.00
H15	1.78	-0.71	0.16	0.02	-0.01	0.00
H16	2.15	0.57	-1.78	-0.06	0.23	-0.29
H17	1.38	2.13	-3.57	-2.29	-1.08	2.54
H18	-2.53	2.18	-1.84	-0.09	-0.05	0.10
H19	-1.78	0.63	-0.06	0.02	0.01	-0.02
H20	0.36	-2.09	4.30	0.00	0.00	0.01
H21	-0.09	-3.49	3.30	0.00	-0.01	0.00

CC[C@H]1C=C1c1ccco1

Energy above the relaxed shape: 4.45 eV

atom	x (Å)	y (Å)	z (Å)	Fx (eV/Å)	Fy (eV/Å)	Fz (eV/Å)
C1	0.60	2.46	-0.85	0.03	-0.05	-0.02
C2	-0.57	2.26	0.11	-0.01	-0.06	-0.13
C3	-0.26	1.24	1.18	-0.25	0.02	0.17
C4	-1.33	0.38	1.79	-0.94	2.25	1.46
C5	-0.53	-0.22	0.96	-3.22	10.34	5.90
C6	-0.41	-1.32	0.51	10.87	-12.98	-12.78
C7	0.93	-1.57	-0.63	-2.31	0.10	1.85
C8	0.86	-2.94	-1.02	0.23	2.26	0.56
C9	-0.19	-3.47	-0.35	-0.21	0.74	0.40
O10	-0.79	-2.54	0.42	-4.30	-2.72	2.53
H11	1.50	2.77	-0.31	0.00	0.00	0.00
H12	0.83	1.54	-1.38	-0.01	0.02	0.02
H13	0.38	3.23	-1.59	-0.01	0.01	0.00
H14	-0.82	3.21	0.58	0.01	-0.06	0.05
H15	-1.45	1.94	-0.44	0.02	0.01	0.01
H16	0.60	1.50	1.80	0.05	-0.12	-0.04
H17	-2.17	0.34	2.45	0.06	0.02	-0.03
H18	1.63	-0.83	-0.94	0.11	0.11	-0.05
H19	1.51	-3.46	-1.70	0.03	-0.01	-0.02
H20	-0.63	-4.46	-0.33	-0.12	0.13	0.14

C/C=N\C(=O)CCOC

Energy above the relaxed shape: 9.82 eV

atom	x (Å)	y (Å)	z (Å)	Fx (eV/Å)	Fy (eV/Å)	Fz (eV/Å)
C1	1.01	-1.47	-1.90	-19.60	0.28	-1.06
C2	0.99	-0.23	-2.35	3.80	11.54	-8.52
N3	0.57	1.09	-2.24	-1.90	-6.64	3.14
C4	-0.42	0.89	-1.01	0.95	2.61	-2.89
O5	-1.59	0.55	-1.25	3.54	0.85	2.05
C6	0.43	1.63	0.19	-19.61	2.37	-0.15
C7	-0.44	1.03	1.49	-3.01	-3.19	-10.67
O8	-0.05	-0.30	1.49	-0.59	-0.08	0.93
C9	-0.81	-0.88	2.51	-0.03	-7.85	-5.42
H10	0.35	-1.47	-0.96	0.63	0.04	-0.26
H11	0.09	-2.06	-2.49	3.21	0.60	0.75
H12	1.73	-1.79	-1.58	14.06	-6.86	4.42
H13	1.72	-0.10	-3.39	-1.43	-0.84	2.56
H14	-0.08	2.78	0.11	2.16	-2.84	-0.09
H15	1.29	1.51	0.33	12.05	-1.59	1.07
H16	-1.63	0.98	1.25	2.72	1.09	0.67
H17	-0.13	1.47	2.23	2.29	4.49	7.91
H18	-1.94	-1.10	2.23	2.31	1.06	0.91
H19	-0.23	-2.14	2.44	-2.08	3.19	0.47
H20	-0.50	-0.65	3.42	0.53	1.77	4.19

CC[C@H]1C(=O)N[C@@H]1CN

Energy above the relaxed shape: 4.08 eV

atom	x (Å)	y (Å)	z (Å)	Fx (eV/Å)	Fy (eV/Å)	Fz (eV/Å)
C1	-0.56	-1.52	-2.07	-0.98	1.70	-5.94
C2	-0.81	-1.70	-0.70	1.85	-2.56	5.47
C3	-0.69	-0.40	0.11	-7.17	-0.97	2.10
C4	-0.78	-0.69	1.80	-1.04	-0.32	-2.31
O5	-1.61	-1.35	2.46	3.19	2.10	-1.13
N6	0.39	0.10	1.88	-3.81	-1.26	-1.32
C7	0.47	0.38	0.36	5.18	-3.28	2.24
C8	0.64	1.81	0.11	-2.87	-5.36	-9.31
N9	1.69	2.32	0.60	8.43	6.66	1.10
H10	0.37	-0.98	-2.33	-0.07	-0.48	0.43
H11	-0.61	-2.43	-2.72	0.17	0.56	0.71
H12	-1.36	-0.79	-2.57	1.26	-1.45	1.12
H13	0.03	-2.45	-0.16	-1.62	1.71	-1.55
H14	-1.73	-2.34	-0.46	0.70	1.50	-0.24
H15	-1.63	0.26	-0.05	1.32	-0.87	-0.21
H16	0.99	0.10	2.64	1.79	0.32	1.58
H17	1.33	-0.35	0.02	-0.63	1.98	0.21
H18	-0.28	2.19	0.14	-4.04	2.49	0.85
H19	0.79	1.77	-1.18	-0.48	0.21	3.03
H20	1.62	2.58	1.53	-0.15	0.17	2.15
H21	2.03	3.27	0.14	-1.04	-2.87	1.02

Fc1ccc(-c2cc(F)[nH]n2)cc1

Energy above the relaxed shape: 0.66 eV

atom	x (Å)	y (Å)	z (Å)	Fx (eV/Å)	Fy (eV/Å)	Fz (eV/Å)
F1	-1.34	1.20	4.05	0.72	-0.58	-1.00
C2	-0.86	0.78	2.83	-5.02	3.47	0.28
C3	-1.60	1.22	1.70	-0.73	0.72	0.09
C4	-1.16	0.86	0.44	0.11	-0.34	1.09
C5	0.00	0.05	0.33	-1.25	0.48	-1.29
C6	0.42	-0.37	-1.02	-0.14	0.40	-1.18
C7	-0.16	-0.05	-2.34	-0.54	0.51	3.56
C8	0.66	-0.67	-3.15	-0.32	-0.10	-3.71
F9	0.62	-0.76	-4.50	0.16	-0.01	0.96
N10	1.61	-1.28	-2.49	2.98	-1.99	-0.46
N11	1.51	-1.10	-1.18	-0.05	-0.03	1.07
C12	0.63	-0.35	1.47	2.21	-1.52	-1.28
C13	0.18	0.02	2.70	4.31	-2.35	2.75
H14	-2.52	1.87	1.81	1.20	-0.89	0.11
H15	-1.74	1.15	-0.42	0.10	0.09	-0.23
H16	-1.03	0.52	-2.52	-0.59	0.38	-0.36
H17	2.40	-1.83	-2.88	-1.09	0.74	0.39
H18	1.56	-0.99	1.36	-1.20	0.80	0.27
H19	0.78	-0.26	3.61	-0.85	0.21	-1.05

COP(=O)(/C=C\CCc1ccccc1)OC

Energy above the relaxed shape: 0.77 eV

atom	x (Å)	y (Å)	z (Å)	Fx (eV/Å)	Fy (eV/Å)	Fz (eV/Å)
C1	4.04	1.23	-0.05	0.07	-0.10	-0.06
O2	2.77	1.67	0.46	1.15	1.04	1.00
P3	1.48	0.86	0.21	0.39	-3.32	-8.91
O4	1.49	0.37	-1.33	-0.01	1.46	5.05
C5	1.39	-0.44	1.33	0.00	-0.30	1.55
C6	1.07	-1.72	1.15	-0.08	-0.07	-0.22
C7	0.66	-2.40	-0.12	0.03	0.05	-0.05
C8	-0.85	-2.67	-0.13	-0.03	-0.02	0.02
C9	-1.67	-1.41	-0.17	-0.01	0.03	-0.01
C10	-2.33	-0.95	0.96	-0.01	0.00	0.01
C11	-3.07	0.23	0.93	0.02	0.01	-0.04
C12	-3.15	0.97	-0.24	-0.01	-0.01	0.01
C13	-2.48	0.52	-1.38	-0.01	0.01	0.01
C14	-1.74	-0.65	-1.34	0.01	-0.01	-0.03
O15	0.33	1.79	0.50	-1.44	1.38	1.16
C16	0.01	2.89	-0.35	-0.03	0.11	-0.12
H17	4.77	1.95	0.29	-0.04	0.01	0.03
H18	4.01	1.18	-1.13	-0.13	-0.01	0.05
H19	4.28	0.24	0.35	-0.05	0.04	-0.01
H20	1.61	-0.08	2.33	0.00	-0.27	0.30
H21	1.05	-2.35	2.04	0.04	0.04	-0.01
H22	1.19	-3.35	-0.20	0.00	-0.03	0.04
H23	0.93	-1.79	-0.98	0.03	0.10	0.02
H24	-1.13	-3.26	0.75	-0.01	-0.01	0.01
H25	-1.08	-3.28	-1.01	0.02	0.02	0.02
H26	-2.28	-1.53	1.88	0.00	0.00	0.00
H27	-3.58	0.57	1.82	-0.01	0.00	0.02
H28	-3.72	1.88	-0.27	0.00	-0.01	0.00
H29	-2.53	1.09	-2.30	0.01	-0.01	0.01
H30	-1.21	-0.98	-2.22	0.01	0.01	0.02
H31	0.80	3.64	-0.31	0.00	-0.03	0.02
H32	-0.13	2.55	-1.37	0.07	-0.09	0.07
H33	-0.92	3.31	0.03	0.02	-0.03	0.04